# Isomers of C11H13NO2, calculated (gas phase, 298.15 K, from a machine-learned potential, ±0.2 kcal/mol)

| isomer | enthalpy above the lowest of these (kcal/mol) |
| --- | --- |
| Nc1ccc([C@@H]2CC[C@@H](O)C2=O)cc1 | 0.0 |
| Nc1ccc([C@@H]2CC[C@H](O)C2=O)cc1 | 0.8 |